Calculated positions (Å) and forces (eV/Å, ±0.009), a distorted molecule. Atoms in the order of the SMILES, hydrogens last

## N#Cc1ccc(/C=C\N=[N+]=[N-])cc1

Energy above the relaxed shape: 0.491 eV

atom x y z Fx Fy Fz
N1 -1.087 -4.977 -0.174 -0.836 -2.477 -0.132
C2 -0.727 -3.898 -0.142 0.785 1.957 0.122
C3 -0.274 -2.556 -0.065 -0.012 1.368 0.404
C4 -1.206 -1.505 -0.276 2.120 0.018 0.105
C5 -0.772 -0.177 -0.209 -1.803 -0.905 -0.206
C6 0.521 0.090 0.134 1.020 3.520 0.272
C7 1.037 1.535 0.265 2.330 -4.094 0.246
C8 0.460 2.680 0.057 -0.103 1.715 0.345
N9 -0.877 2.767 -0.257 -2.156 2.621 -0.570
N10 -1.312 3.975 -0.368 -0.020 -0.300 -0.245
N11 -1.821 4.993 -0.528 0.871 -1.907 0.370
C12 1.421 -0.912 0.380 1.485 -1.744 0.243
C13 1.064 -2.257 0.301 -2.211 1.060 -0.768
H14 -2.194 -1.731 -0.536 -1.237 -0.321 -0.281
H15 -1.479 0.627 -0.403 0.269 -0.292 0.082
H16 2.129 1.550 0.510 -1.109 0.180 -0.160
H17 1.016 3.593 0.225 -0.027 0.079 -0.152
H18 2.471 -0.709 0.601 -0.421 0.257 0.054
H19 1.706 -3.067 0.466 1.054 -0.733 0.268